A distorted molecule: computed positions (Å) and forces (kJ/mol/Å, ±0.9); atoms in the order of the SMILES, hydrogens last

## C[S@](=O)CC(=O)/C=C/C1CCC1

Energy above the relaxed shape: 1026.7 kJ/mol

atom x y z Fx Fy Fz
C1 -1.273 -3.478 -0.428 130.9 256.8 -213.2
S2 -1.447 -2.748 1.040 156.5 425.5 541.7
O3 -2.021 -1.320 1.048 49.0 -219.5 -88.0
C4 0.431 -2.467 1.322 -1378.3 3041.1 -911.1
C5 1.327 -1.998 -0.009 -525.1 -57.3 521.2
O6 1.720 -2.932 -0.583 256.6 -219.0 -295.6
C7 1.173 -0.642 -0.373 895.6 -814.3 -946.4
C8 0.751 0.325 0.158 -1047.2 798.2 811.8
C9 0.397 1.627 -0.434 489.2 289.7 91.2
C10 0.452 2.987 0.487 391.7 -177.0 210.7
C11 -0.539 3.701 -0.410 -160.7 -233.1 619.9
C12 -0.757 2.329 -0.918 -800.1 -228.3 295.3
H13 -2.235 -3.762 -0.521 -298.5 -133.6 -178.2
H14 -0.886 -2.685 -1.086 -31.4 -93.4 -53.4
H15 -0.631 -4.255 -0.211 140.0 -177.2 -17.2
H16 0.600 -1.639 2.031 -67.9 -81.8 21.1
H17 0.757 -3.111 1.502 1449.9 -2927.3 861.5
H18 1.843 -0.545 -1.353 -149.6 22.2 133.5
H19 -0.028 -0.016 1.119 214.5 138.9 -202.9
H20 1.212 1.847 -1.119 39.1 -18.7 -53.2
H21 1.505 3.324 0.605 -42.1 40.8 -71.2
H22 0.341 2.720 1.562 -141.3 34.5 -66.9
H23 -0.073 4.183 -1.095 280.2 381.8 -396.8
H24 -1.231 4.288 0.262 12.1 -67.1 -157.0
H25 -1.220 2.318 -1.838 -47.8 -96.4 -237.6
H26 -1.667 1.852 -0.123 184.6 114.4 -219.2